## Computed tautomeric equilibria (isolated molecules, 298.15 K, ±0.02 eV)

{"tautomer_a": "O=C(CCCO)CC(O)Cl", "tautomer_b": "OCCC=C(O)CC(O)Cl", "delta_h_a_to_b_ev": 0.305, "delta_g_a_to_b_ev": 0.334}
{"tautomer_a": "O=C(CCCO)CC(O)Cl", "tautomer_b": "OCCCC(O)=CC(O)Cl", "delta_h_a_to_b_ev": 0.476, "delta_g_a_to_b_ev": 0.501}
{"tautomer_a": "NCOC(=O)CN[N+](=O)[O-]", "tautomer_b": "NCOC(O)=CN[N+](=O)[O-]", "delta_h_a_to_b_ev": 1.040, "delta_g_a_to_b_ev": 1.045}
{"tautomer_a": "CN(C)C1CCN(C(N)=O)C1", "tautomer_b": "CN(C)C1CCN(C(=N)O)C1", "delta_h_a_to_b_ev": 0.646, "delta_g_a_to_b_ev": 0.641}
{"tautomer_a": "CC(C)COC(=O)CC=O", "tautomer_b": "CC(C)COC(=O)C=CO", "delta_h_a_to_b_ev": -0.146, "delta_g_a_to_b_ev": -0.103}